Conformers, calculated (gas phase, atoms numbered as in the SMILES, hydrogens last, machine-learned potential, ±0.4 kJ/mol):

**C#C[C@@H](CC1CCNCC1)[C@@H]1CCCC[C@H]([C@H](O)[C@@H]2CCOO2)C1**

| conformer | shape | energy above the lowest (kJ/mol) |
| --- | --- | --- |
| 1 | C2-C3-C4-C5 -91°; C3-C4-C5-C6 55°; C2-C3-C11-C12 165°; C15-C16-C17-O18 70°; C16-C17-O18-H50 -172°; C4 on C5 equatorial; hydrogen bond O18-H···O23 2.22 Å | 0.0 |
| 2 | C2-C3-C4-C5 -56°; C3-C4-C5-C6 -59°; C2-C3-C11-C12 167°; C15-C16-C17-O18 -66°; C16-C17-O18-H50 -69°; C4 on C5 equatorial | 1.9 |
| 3 | C2-C3-C4-C5 -172°; C3-C4-C5-C6 43°; C2-C3-C11-C12 62°; C15-C16-C17-O18 70°; C16-C17-O18-H50 -171°; C4 on C5 equatorial; hydrogen bond O18-H···O23 2.22 Å | 2.8 |
| 4 | C2-C3-C4-C5 177°; C3-C4-C5-C6 178°; C2-C3-C11-C12 66°; C15-C16-C17-O18 -72°; C16-C17-O18-H50 -174°; hydrogen bond O18-H···O23 2.25 Å | 3.9 |
| 5 | C2-C3-C4-C5 -57°; C3-C4-C5-C6 -65°; C2-C3-C11-C12 72°; C15-C16-C17-O18 174°; C16-C17-O18-H50 -78°; hydrogen bond O18-H···O22 2.10 Å | 9.3 |

**C/C(=C/c1ccncc1)P(C)C**

| conformer | shape | energy above the lowest (kJ/mol) |
| --- | --- | --- |
| 1 | C2-C3-C4-C5 -41°; C1-C2-P10-C11 129° | 0.0 |
| 2 | C2-C3-C4-C5 135°; C1-C2-P10-C11 -21° | 2.9 |
| 3 | C2-C3-C4-C5 -73°; C1-C2-P10-C11 171° | 14.8 |

**FC(F)(F)O[C@@H]1O[C@H]1Cc1ccccc1**

| conformer | shape | energy above the lowest (kJ/mol) |
| --- | --- | --- |
| 1 | F1-C2-O5-C6 175°; C2-O5-C6-O7 -95°; O7-C8-C9-C10 -79°; C8-C9-C10-C11 71° | 0.0 |
| 2 | F1-C2-O5-C6 -64°; C2-O5-C6-O7 -96°; O7-C8-C9-C10 162°; C8-C9-C10-C11 84° | 0.1 |
| 3 | F1-C2-O5-C6 59°; C2-O5-C6-O7 -91°; O7-C8-C9-C10 167°; C8-C9-C10-C11 -74° | 0.3 |
| 4 | F1-C2-O5-C6 -64°; C2-O5-C6-O7 160°; O7-C8-C9-C10 165°; C8-C9-C10-C11 -77° | 3.3 |
| 5 | F1-C2-O5-C6 62°; C2-O5-C6-O7 171°; O7-C8-C9-C10 166°; C8-C9-C10-C11 -88° | 3.7 |

**COCC[C@@H](CN)c1ccc(C)cc1**

| conformer | shape | energy above the lowest (kJ/mol) |
| --- | --- | --- |
| 1 | C1-O2-C3-C4 -179°; O2-C3-C4-C5 -176°; C3-C4-C5-C6 176°; C4-C5-C6-N7 -177°; C5-C6-N7-H25 -57° | 0.0 |
| 2 | C1-O2-C3-C4 177°; O2-C3-C4-C5 -59°; C3-C4-C5-C6 176°; C4-C5-C6-N7 -61°; C5-C6-N7-H25 177° | 0.4 |
| 3 | C1-O2-C3-C4 -70°; O2-C3-C4-C5 -55°; C3-C4-C5-C6 174°; C4-C5-C6-N7 -178°; C5-C6-N7-H25 -57° | 1.7 |
| 4 | C1-O2-C3-C4 180°; O2-C3-C4-C5 55°; C3-C4-C5-C6 57°; C4-C5-C6-N7 58°; C5-C6-N7-H25 -175° | 1.8 |
| 5 | C1-O2-C3-C4 -179°; O2-C3-C4-C5 -179°; C3-C4-C5-C6 173°; C4-C5-C6-N7 64°; C5-C6-N7-H25 -61° | 3.7 |

**CC(=O)[C@@](B(O)O)([N+](=O)[O-])[P@@](CNCN[Si](C)(C)C)c1nn[nH]n1**

| conformer | shape | energy above the lowest (kJ/mol) |
| --- | --- | --- |
| 1 | C1-C2-C4-B5 69°; C2-C4-B5-O6 20°; C4-B5-O6-H28 179°; C4-B5-O7-H29 -13°; C2-C4-N8-O9 62°; hydrogen bond O7-H···N13 1.75 Å | 0.0 |
| 2 | C1-C2-C4-B5 -161°; C2-C4-B5-O6 79°; C4-B5-O6-H28 -5°; C4-B5-O7-H29 178°; C2-C4-N8-O9 -31°; hydrogen bond O6-H···O9 2.20 Å | 23.9 |
| 3 | C1-C2-C4-B5 47°; C2-C4-B5-O6 -101°; C4-B5-O6-H28 0°; C4-B5-O7-H29 6°; C2-C4-N8-O9 -64°; hydrogen bond O6-H···N24 1.88 Å; hydrogen bond O7-H···O9 1.90 Å | 28.4 |
| 4 | C1-C2-C4-B5 -87°; C2-C4-B5-O6 -174°; C4-B5-O6-H28 -179°; C4-B5-O7-H29 -179°; C2-C4-N8-O9 -102°; hydrogen bond N13-H···N21 2.25 Å | 37.4 |

**CO[C@@H]1CCSC[C@@H](SC[C@@H]2[C@@H](OC)NCN[C@@H]2B(O)O)C1**

| conformer | shape | energy above the lowest (kJ/mol) |
| --- | --- | --- |
| 1 | C1-O2-C3-C4 -80°; C7-C8-S9-C10 177°; C8-S9-C10-C11 64°; S9-C10-C11-C12 -180°; C11-C12-O13-C14 -172°; C10 on C11 axial; O13 on C12 axial; B19 on C18 equatorial | 0.0 |
| 2 | C1-O2-C3-C4 -159°; C7-C8-S9-C10 -180°; C8-S9-C10-C11 62°; S9-C10-C11-C12 -144°; C11-C12-O13-C14 -76°; hydrogen bond O21-H···N17 2.04 Å | 3.8 |